**Enthalpies of homolysis of CC(=O)OCS(=O)(=O)NCC1CC1, calculated (isolated molecules, 298.15 K, ±0.6 kcal/mol)**

bond  radicals formed                                     enthalpy of homolysis (kcal/mol)
C-H   CC(=O)OCS(=O)(=O)NCC1[CH]C1 + [H] (hydrogen atom)   109.2
C-H   CC(=O)OCS(=O)(=O)NC[C]1CC1 + [H] (hydrogen atom)    107.8
N-H   CC(=O)OCS(=O)(=O)[N]CC1CC1 + [H] (hydrogen atom)    103.7
C-O   C[C]=O (acetyl radical) + [O]CS(=O)(=O)NCC1CC1      100.1
C-H   CC(=O)O[CH]S(=O)(=O)NCC1CC1 + [H] (hydrogen atom)   99.5
C-H   [CH2]C(=O)OCS(=O)(=O)NCC1CC1 + [H] (hydrogen atom)  98.6
C-C   [CH3] (methyl radical) + O=[C]OCS(=O)(=O)NCC1CC1    96.8
C-C   [CH2]NS(=O)(=O)COC(C)=O + [CH]1CC1                  95.2
C-H   CC(=O)OCS(=O)(=O)N[CH]C1CC1 + [H] (hydrogen atom)   93.9
C-N   CC(=O)OCS([NH])(=O)=O + [CH2]C1CC1                  89.8
C-O   CC([O])=O + [CH2]S(=O)(=O)NCC1CC1                   88.0
N-S   CC(=O)OC[S](=O)=O + [NH]CC1CC1                      76.1
C-S   [CH2]OC(C)=O + O=[S](=O)NCC1CC1                     70.6